Reaction energies (computed, gas phase, 298.15 K, machine-learned potential, ±0.03 eV)

reaction                                                                           heat of reaction (eV)  ΔG (eV)
C#CCCCCC + ClCl (chlorine) -> C#CCC(Cl)CCC + Cl (hydrogen chloride)                -1.363                 -1.331
C#CCCCCC + [H][H] (hydrogen) -> C=CCCCCC                                           -1.719                 -1.344
C#CCCCCC + C (methane) -> C#CCCCC + CC (ethane)                                    0.116                  0.087
C#CCCCCC + ClCl (chlorine) -> C#CC(Cl)CCCC + Cl (hydrogen chloride)                -1.177                 -1.157
CCC1OC1C(F)(F)F + O (water) -> CCC(O)C(O)C(F)(F)F                                  -1.002                 -0.511
CCC1OC1C(F)(F)F + ClCl (chlorine) -> CCC1(Cl)OC1C(F)(F)F + Cl (hydrogen chloride)  -1.238                 -1.195
CCC1OC1C(F)(F)F + C (methane) -> CCC1OC1C + FC(F)F (fluoroform)                    0.179                  0.109
CCC1OC1C(F)(F)F + ClCl (chlorine) -> CCC1OC1(Cl)C(F)(F)F + Cl (hydrogen chloride)  -1.193                 -1.152